Calculated bonds broken and formed (gas phase, 298.15 K, bond dissociation enthalpies in kJ/mol, ±2 kJ/mol)

C=C(C)CC(=O)OO + hydrogen bromide, Br -> bromomethane, CBr + C=CCC(=O)OO
Broken: C-C in C=C(C)CC(=O)OO 422.8, Br-H in hydrogen bromide, Br 364.7
Formed: C-Br in bromomethane, CBr 293.5, C-H in C=CCC(=O)OO 458.1
ΔH = 787.5 - 751.6 = 35.9 kJ/mol

CCC(N)C(=O)OCOC(C)=O + chlorine, ClCl -> CCC(N)C(=O)OC(Cl)OC(C)=O + hydrogen chloride, Cl
Broken: C-H in CCC(N)C(=O)OCOC(C)=O 426.8, Cl-Cl in chlorine, ClCl 242.0
Formed: C-Cl in CCC(N)C(=O)OC(Cl)OC(C)=O 353.1, H-Cl in hydrogen chloride, Cl 431.1
ΔH = 668.8 - 784.2 = -115.4 kJ/mol

C=C(C)CC(C)O + bromine, BrBr -> hydrogen bromide, Br + C=C(C)CC(O)CBr
Broken: H-C in C=C(C)CC(C)O 430.0, Br-Br in bromine, BrBr 192.5
Formed: H-Br in hydrogen bromide, Br 364.7, C-Br in C=C(C)CC(O)CBr 301.2
ΔH = 622.5 - 665.9 = -43.4 kJ/mol